Geometry (computed, gas phase, Å, at the energy minimum):

CC(C)[C@H](C)CC1CC1, C9H18

Rotational constants (GHz): 2.575, 0.888, 0.835

27
C9H18
C 0.245 3.158 1.032
C 0.165 2.834 -0.436
H -1.378 -0.975 1.630
H -0.402 -2.872 -1.486
C 0.616 -0.461 -0.301
H 0.886 0.010 -1.253
C -0.198 1.795 0.586
H -0.623 3.292 -1.015
H -0.499 -1.482 -2.569
H -0.814 -2.540 1.042
C -0.819 -0.988 -0.480
C 1.635 -1.561 -0.019
C -1.384 -1.649 0.774
H 1.097 2.696 -0.967
H 0.555 0.173 1.764
C 0.723 0.619 0.779
C -0.925 -1.933 -1.672
H 1.435 -2.049 0.936
H -1.441 -0.119 -0.707
H -1.255 1.593 0.696
H 1.227 3.241 1.474
H 1.639 -2.326 -0.794
H 1.753 0.989 0.788
H -0.495 3.829 1.441
H -2.415 -1.960 0.604
H 2.638 -1.139 0.034
H -1.967 -2.176 -1.879

CC(C)C[C@H](C)Br, C6H13Br

Rotational constants (GHz): 2.531, 0.953, 0.819

20
C6H13Br
C 0.184 0.898 0.693
H 0.882 0.594 1.476
H 1.356 2.595 0.045
C 0.451 -1.352 -0.563
H 1.022 -0.871 -1.352
H -0.807 -3.078 -0.296
H -0.440 2.668 1.776
H -1.005 -0.883 0.923
C -0.886 1.786 1.317
H -1.592 2.126 0.556
H 0.385 -3.252 -1.589
H -1.214 -0.063 -0.618
H 0.307 1.931 -1.206
C -0.292 -2.555 -1.101
H -1.035 -2.222 -1.827
Br 1.835 -1.980 0.684
H 1.802 1.097 -0.758
H -1.448 1.252 2.083
C 0.959 1.669 -0.369
C -0.466 -0.361 0.128

CC(C)C[C@H](C)C(=O)N=[N+]=[N-], C7H13N3O

Rotational constants (GHz): 1.487, 0.697, 0.610

24
C7H13N3O
C -1.407 -2.040 -0.920
O -0.837 1.075 -2.291
H 1.150 0.191 2.972
C -0.399 0.076 -1.778
N 1.750 0.422 -4.161
H -0.473 -1.055 1.454
H -1.867 -2.505 -0.049
H -1.100 1.291 2.239
H 2.416 -0.054 1.767
H -0.121 2.666 1.730
C -0.980 -0.616 -0.572
C 0.568 0.762 0.970
H -1.238 1.924 0.593
H 1.066 1.191 0.094
C 0.023 -0.612 0.584
H -1.858 -0.029 -0.305
C 1.607 0.610 2.074
H -0.546 -2.638 -1.214
H 0.854 -1.271 0.324
N 1.254 -0.028 -3.259
H 2.040 1.574 2.339
C -0.540 1.715 1.402
H -2.131 -2.052 -1.734
N 0.769 -0.597 -2.259